Conformers, computed (isolated molecules, atoms numbered as in the SMILES, hydrogens last, ±0.1 kcal/mol):

**N#CC[C@H]1CC[C@@H](Cl)C1=O**

conformer: shape; energy above the lowest (kcal/mol)
1: C2-C3-C4-C5 65°; 0.00
2: C2-C3-C4-C5 -51°; 0.98
3: C2-C3-C4-C5 67°; 1.60
4: C2-C3-C4-C5 -48°; 1.83
5: C2-C3-C4-C5 166°; 2.58

**CC(C)C/C=C/C(=O)C[N+](=O)[O-]**

conformer: shape | energy above the lowest (kcal/mol)
1: C1-C2-C4-C5 61°; C2-C4-C5-C6 -123°; C5-C6-C7-O8 166°; C6-C7-C9-N10 -55°; C7-C9-N10-O11 130° | 0.00
2: C1-C2-C4-C5 -62°; C2-C4-C5-C6 -117°; C5-C6-C7-O8 165°; C6-C7-C9-N10 -54°; C7-C9-N10-O11 -52° | 0.30
3: C1-C2-C4-C5 175°; C2-C4-C5-C6 120°; C5-C6-C7-O8 179°; C6-C7-C9-N10 179°; C7-C9-N10-O11 -89° | 0.74
4: C1-C2-C4-C5 174°; C2-C4-C5-C6 124°; C5-C6-C7-O8 2°; C6-C7-C9-N10 -180°; C7-C9-N10-O11 -89° | 0.82